## Computed reaction energies (isolated molecules, 298.15 K, machine-learned potential, ±0.6 kcal/mol)

{"reaction": "CC(=O)NCON=O + C → CC + O=CNCON=O", "delta_h_kcal_per_mol": 9.4}
{"reaction": "CC(=O)NCON=O + ClCl → O=NOCNC(=O)CCl + Cl", "delta_h_kcal_per_mol": -26.3}
{"reaction": "CC(=O)NCON=O + O → CC(=O)O + NCON=O", "delta_h_kcal_per_mol": 1.6}
{"reaction": "CC(=O)NCON=O + ClCl → CC(=O)NC(Cl)ON=O + Cl", "delta_h_kcal_per_mol": -28.6}